Calculated bond lengths and angles (gas phase, atoms numbered as in the SMILES, hydrogens last)

O=C(O[C@@H]1CC[C@@H]2[C@@H]3CCC[C@H]3[C@@H]2C1)C1CCC1

bond: length (Å)
- O1=C2: 1.207
- C2-O3: 1.344
- O3-C4: 1.449
- C4-C5: 1.518
- C5-C6: 1.526
- C6-C7: 1.525
- C7-C8: 1.556
- C8-C9: 1.516
- C9-C10: 1.576
- C10-C11: 1.574
- C11-C12: 1.515
- C12-C13: 1.550
- C13-C14: 1.519
- C2-C15: 1.499
- C15-C16: 1.552
- C16-C17: 1.543
- C17-C18: 1.544
- C14-C4: 1.523
- C18-C15: 1.548
- C13-C7: 1.577
- C12-C8: 1.511

angle: value (degrees)
- O1-C2-O3: 123.7
- O1-C2-C15: 124.8
- O3-C2-C15: 111.5
- C2-O3-C4: 116.5
- O3-C4-C5: 106.0
- O3-C4-C14: 111.2
- C5-C4-C14: 112.1
- C4-C5-C6: 111.7
- C5-C6-C7: 111.7
- C6-C7-C8: 115.7
- C6-C7-C13: 112.8
- C8-C7-C13: 85.3
- C7-C8-C9: 138.8
- C7-C8-C12: 88.1

OCCCO[C@@H]1C[C@H](SCc2nnsc2S)O1

bond: length (Å)
- O1-C2: 1.417
- C2-C3: 1.519
- C3-C4: 1.511
- C4-O5: 1.429
- O5-C6: 1.375
- C6-C7: 1.527
- C7-C8: 1.534
- C8-S9: 1.797
- S9-C10: 1.815
- C10-C11: 1.490
- C11:N12: 1.363
- N12:N13: 1.293
- N13:S14: 1.671
- S14:C15: 1.692
- C15-S16: 1.754
- C8-O17: 1.446
- O17-C6: 1.450
- C15:C11: 1.377

angle: value (degrees)
- O1-C2-C3: 113.0
- C2-C3-C4: 112.5
- C3-C4-O5: 107.5
- C4-O5-C6: 113.5
- O5-C6-C7: 110.6
- O5-C6-O17: 112.8
- C7-C6-O17: 91.0
- C6-C7-C8: 85.0
- C7-C8-S9: 111.6
- C7-C8-O17: 90.9
- S9-C8-O17: 115.2
- C8-S9-C10: 100.2
- S9-C10-C11: 112.4
- C10-C11-N12: 119.6

C=C/C=C(\C=C)C(=O)N(C)C

bond: length (Å)
- C1=C2: 1.340
- C2-C3: 1.449
- C3=C4: 1.351
- C4-C5: 1.457
- C5=C6: 1.340
- C4-C7: 1.506
- C7=O8: 1.222
- C7-N9: 1.360
- N9-C10: 1.447
- N9-C11: 1.445

angle: value (degrees)
- C1-C2-C3: 122.4
- C2-C3-C4: 126.7
- C3-C4-C5: 124.6
- C3-C4-C7: 117.4
- C5-C4-C7: 117.9
- C4-C5-C6: 124.3
- C4-C7-O8: 120.3
- C4-C7-N9: 117.0
- O8-C7-N9: 122.8
- C7-N9-C10: 119.4
- C7-N9-C11: 124.6
- C10-N9-C11: 116.0

CS(=O)(=O)[C@H]1CC[C@H](C(N)=O)CC1

bond: length (Å)
- C1-S2: 1.768
- S2=O3: 1.435
- S2=O4: 1.436
- S2-C5: 1.787
- C5-C6: 1.524
- C6-C7: 1.526
- C7-C8: 1.528
- C8-C9: 1.516
- C9-N10: 1.359
- C9=O11: 1.217
- C8-C12: 1.530
- C12-C13: 1.524
- C13-C5: 1.528

angle: value (degrees)
- C1-S2-O3: 107.3
- C1-S2-O4: 107.9
- C1-S2-C5: 104.7
- O3-S2-O4: 119.8
- O3-S2-C5: 107.8
- O4-S2-C5: 108.4
- S2-C5-C6: 112.0
- S2-C5-C13: 107.7
- C6-C5-C13: 111.4
- C5-C6-C7: 110.5
- C6-C7-C8: 111.5
- C7-C8-C9: 109.5
- C7-C8-C12: 110.2
- C9-C8-C12: 109.3

ClCC[SiH2]c1cccs1

bond: length (Å)
- Cl1-C2: 1.793
- C2-C3: 1.516
- C3-Si4: 1.881
- Si4-C5: 1.854
- C5:C6: 1.378
- C6:C7: 1.419
- C7:C8: 1.367
- C8:S9: 1.708
- S9:C5: 1.721

angle: value (degrees)
- Cl1-C2-C3: 111.3
- C2-C3-Si4: 115.3
- C3-Si4-C5: 111.1
- Si4-C5-C6: 126.0
- Si4-C5-S9: 124.3
- C6-C5-S9: 109.7
- C5-C6-C7: 113.8
- C6-C7-C8: 112.0
- C7-C8-S9: 111.6
- C8-S9-C5: 93.0